Distorted molecules, calculated positions (Å) and forces (eV/Å, ±0.009). Atoms in the order of the SMILES, hydrogens last

C[S@@](=O)CC(=O)[C@H](O)Oc1ccccc1

Energy above the relaxed shape: 5.52 eV

atom x y z Fx Fy Fz
C1 -2.17 -3.73 0.75 7.29 1.26 -2.04
S2 -2.08 -2.72 -0.77 3.24 -7.48 -1.30
O3 -2.62 -1.49 -0.50 -3.28 7.32 1.64
C4 -0.28 -2.48 -0.80 0.01 -2.94 -6.36
C5 0.25 -1.98 0.37 4.82 -0.42 5.80
O6 0.82 -2.80 1.17 -1.78 2.60 -1.86
C7 0.30 -0.43 0.72 -2.66 -3.54 0.05
O8 -0.97 -0.25 1.41 -2.16 0.04 -4.74
O9 0.51 0.19 -0.51 -0.70 0.82 1.98
C10 0.73 1.58 -0.41 0.83 -3.29 -0.88
C11 1.35 1.99 -1.56 -0.02 3.55 1.18
C12 1.66 3.37 -1.55 2.11 3.87 -1.76
C13 1.59 4.29 -0.39 -2.11 -8.82 -2.65
C14 1.01 3.45 0.67 3.93 14.70 2.92
C15 0.59 2.29 0.79 -3.06 -8.42 -1.08
H16 -1.69 -4.68 0.56 0.07 0.13 0.37
H17 -3.09 -3.78 0.89 -8.34 -1.12 1.09
H18 -1.80 -3.12 1.56 0.80 -0.06 0.38
H19 0.30 -3.60 -1.19 -1.90 3.47 1.39
H20 -0.20 -1.72 -1.68 0.02 -1.24 1.36
H21 0.91 -0.28 1.57 1.79 0.43 -0.06
H22 -1.71 -0.42 0.58 2.12 0.48 3.23
H23 1.71 1.40 -2.37 -0.44 -0.58 -0.23
H24 2.13 3.88 -2.56 -1.05 -1.51 2.39
H25 1.98 5.24 -0.44 0.35 1.81 0.53
H26 0.98 4.20 1.57 -0.35 -1.84 -0.86
H27 0.10 1.79 1.65 0.45 0.78 -0.47

C=C[C@@H](C)S/C=C/OC

Energy above the relaxed shape: 0.31 eV

atom x y z Fx Fy Fz
C1 -1.16 1.93 0.68 -0.57 0.59 1.23
C2 -0.82 1.70 -0.56 0.29 -1.28 -1.44
C3 -1.09 0.42 -1.29 -0.43 -0.44 0.51
C4 -1.77 0.65 -2.65 0.63 -1.33 0.99
S5 0.47 -0.51 -1.64 -0.11 0.15 0.77
C6 1.08 -0.78 0.01 -0.01 2.43 -0.03
C7 1.15 -2.00 0.52 -0.78 -0.02 -1.50
O8 1.60 -2.34 1.69 0.74 -1.74 2.01
C9 2.11 -1.37 2.56 -0.99 2.17 -0.91
H10 -1.74 1.23 1.26 0.03 -0.26 0.07
H11 -0.95 2.88 1.16 0.10 0.09 0.04
H12 -0.27 2.41 -1.14 0.32 0.54 -0.19
H13 -1.73 -0.24 -0.63 0.59 0.54 -0.66
H14 -1.94 -0.31 -3.12 -0.12 0.01 -0.10
H15 -1.13 1.22 -3.28 0.38 0.66 -0.53
H16 -2.70 1.13 -2.47 -0.82 0.55 -0.08
H17 1.36 0.14 0.62 -0.27 -1.21 -0.90
H18 0.80 -2.84 -0.05 0.10 -0.08 0.04
H19 2.50 -1.82 3.45 0.07 -0.51 0.39
H20 2.88 -0.79 2.04 0.26 -0.14 0.13
H21 1.31 -0.62 2.80 0.60 -0.72 0.14

COCC(=O)[C@@H](O)[S@](C)=O

Energy above the relaxed shape: 3.41 eV

atom x y z Fx Fy Fz
C1 1.68 1.59 -1.60 2.31 5.18 1.38
O2 0.43 1.40 -1.17 -1.85 2.75 2.20
C3 -0.18 0.37 -1.64 -0.04 -4.87 -5.95
C4 -1.23 -0.22 -0.89 -6.16 -4.33 -3.31
O5 -2.30 -0.85 -1.53 5.53 3.26 3.64
C6 -1.07 -0.31 0.52 -2.44 -0.61 4.49
O7 -2.34 -0.72 1.24 4.52 2.74 1.57
S8 0.30 -1.60 1.05 1.07 3.18 -0.77
C9 0.37 -0.95 2.84 0.59 -1.07 -3.43
O10 1.54 -1.02 0.35 -1.32 -1.33 1.07
H11 1.90 2.59 -0.88 0.46 -2.46 -2.21
H12 1.77 1.97 -2.68 0.01 -1.15 1.36
H13 2.26 0.78 -1.21 0.96 -0.47 -0.66
H14 -0.65 0.41 -2.67 0.47 0.89 0.55
H15 0.58 -0.51 -1.90 -1.20 1.09 1.00
H16 -0.79 0.66 0.97 0.28 -0.64 -0.28
H17 -2.72 -1.19 0.58 -2.49 -2.42 -3.18
H18 -0.57 -1.16 3.17 -2.82 0.13 1.11
H19 0.97 -1.71 3.22 1.67 -0.43 1.08
H20 0.68 0.07 2.77 0.44 0.56 0.31

C/N=C(/CC#N)Cc1cccs1

Energy above the relaxed shape: 1.87 eV

atom x y z Fx Fy Fz
C1 1.22 -2.40 -1.86 -4.34 2.41 1.79
N2 1.57 -0.98 -1.71 -2.50 2.31 1.63
C3 0.69 -0.14 -1.13 1.86 -3.01 -1.74
C4 1.15 1.27 -1.01 2.04 1.51 -0.63
C5 0.20 2.30 -1.47 11.33 -9.66 4.93
N6 -0.62 2.89 -1.80 -11.52 8.91 -4.83
C7 -0.72 -0.48 -0.57 2.20 -1.61 -1.27
C8 -0.77 -0.10 0.83 0.04 -0.90 0.06
C9 -1.41 0.92 1.40 -3.38 4.17 -4.09
C10 -1.33 1.07 2.74 1.21 -0.97 2.88
C11 -0.49 0.06 3.23 -1.50 1.98 0.69
S12 0.04 -0.96 2.04 0.90 -1.18 -0.11
H13 2.05 -2.86 -2.16 2.82 -2.01 -1.89
H14 0.28 -2.48 -2.50 1.47 -0.31 0.26
H15 0.95 -2.86 -0.90 -0.01 0.16 -0.06
H16 2.13 1.43 -1.58 -1.44 -0.52 0.59
H17 1.43 1.53 0.02 -0.27 -0.18 0.13
H18 -0.94 -1.56 -0.75 0.26 0.72 0.26
H19 -1.36 0.06 -1.22 -1.24 0.90 -0.28
H20 -2.01 1.68 0.72 1.21 -1.75 1.42
H21 -1.81 1.82 3.38 0.33 -0.39 -0.50
H22 -0.30 -0.02 4.26 0.54 -0.57 0.76

COC(=O)/C=C/C=N\c1ccc(C#N)cc1

Energy above the relaxed shape: 8.20 eV

atom x y z Fx Fy Fz
C1 1.84 -4.95 -0.67 -7.28 -1.47 1.01
O2 1.08 -4.00 -1.41 1.61 -11.73 -7.00
C3 0.98 -3.00 -0.90 1.15 16.37 9.30
O4 1.46 -2.72 0.31 -2.35 -0.81 -4.79
C5 0.46 -1.82 -1.83 -0.71 0.60 5.49
C6 0.08 -0.65 -1.18 -0.65 1.43 -3.11
C7 -0.66 0.41 -2.15 0.07 2.38 3.15
N8 -1.00 1.72 -1.74 0.86 -7.04 -7.36
C9 -0.96 2.14 -0.56 0.00 1.02 10.25
C10 -0.13 3.18 -0.06 -3.66 -3.31 -0.55
C11 -0.12 3.51 1.22 1.74 4.29 6.14
C12 -0.83 2.90 2.33 0.90 -0.04 -6.37
C13 -0.76 3.27 3.62 -0.48 6.10 9.61
N14 -0.82 3.91 4.74 0.55 -4.74 -7.35
C15 -1.69 1.85 1.84 2.03 5.05 11.19
C16 -1.70 1.49 0.70 0.26 -4.43 -15.01
H17 1.80 -5.76 -1.27 0.08 -3.01 -2.08
H18 1.15 -5.14 0.17 1.20 -0.14 0.23
H19 2.74 -4.72 -0.47 5.74 2.32 1.58
H20 -0.01 -2.05 -2.72 -0.30 -0.43 -1.80
H21 0.32 -0.25 -0.16 -0.07 -0.97 -0.97
H22 -0.83 0.07 -3.21 0.09 0.83 1.20
H23 0.44 3.53 -0.77 3.21 2.71 -3.13
H24 0.50 4.52 1.58 -1.27 -2.90 -1.19
H25 -2.13 1.60 2.74 -1.97 -2.33 0.93
H26 -2.13 0.57 0.28 -0.75 0.26 0.65

C=C(C)C/C(O)=C/CN

Energy above the relaxed shape: 6.85 eV

atom x y z Fx Fy Fz
C1 -0.32 2.02 -2.05 2.39 -1.27 -2.22
C2 0.38 0.86 -1.91 -0.90 -2.29 4.12
C3 0.34 -0.49 -2.64 -10.35 1.70 5.92
C4 1.08 0.60 -0.43 6.70 3.19 -7.59
C5 0.65 -0.06 0.68 2.78 -1.10 3.09
O6 1.68 -0.38 1.62 -4.02 -0.05 -0.01
C7 -0.60 -0.28 0.86 1.11 6.21 -9.70
C8 -1.19 -0.88 1.79 -10.24 -10.63 8.93
N9 -0.58 -0.84 3.12 -1.46 1.29 3.95
H10 -0.82 2.05 -3.05 0.21 0.81 1.08
H11 0.30 2.84 -1.63 -1.66 -0.02 0.10
H12 1.15 -0.64 -3.00 10.48 -2.50 -3.54
H13 -0.26 -0.45 -3.48 -1.86 0.44 -1.97
H14 -0.13 -1.37 -2.04 1.37 1.73 -0.73
H15 1.62 1.53 -0.26 -0.92 1.07 1.00
H16 2.20 0.23 -0.71 -2.34 -0.61 0.28
H17 0.93 -0.63 2.31 2.64 0.01 0.07
H18 -1.17 0.09 -0.05 0.29 -0.58 1.39
H19 -2.53 -0.85 1.86 3.64 0.79 -0.28
H20 -1.22 -2.06 1.55 0.20 1.78 0.45
H21 -0.94 -1.60 3.95 1.01 2.61 -3.57
H22 -0.86 0.15 3.53 0.96 -2.58 -0.77

CC(=O)C/C(=C\CCl)C1CC1

Energy above the relaxed shape: 1.78 eV

atom x y z Fx Fy Fz
C1 -2.93 1.21 0.33 -0.88 2.13 -4.43
C2 -1.69 0.70 -0.26 2.86 -3.69 -4.58
O3 -1.61 -0.07 -1.33 -0.93 3.69 5.00
C4 -0.32 1.12 0.45 -3.91 -3.95 1.71
C5 0.73 0.18 0.19 2.43 -2.72 -0.89
C6 1.55 0.26 -0.85 1.25 0.82 -2.35
C7 1.46 1.38 -2.00 -0.63 -2.31 3.14
Cl8 2.72 2.57 -1.75 0.26 0.37 -0.28
C9 0.86 -1.07 1.09 -0.52 3.09 1.12
C10 1.51 -2.31 0.78 1.46 -1.52 -3.73
C11 0.02 -2.30 0.90 -1.04 0.49 0.76
H12 -3.14 0.71 1.18 -0.82 -1.38 2.46
H13 -2.79 2.30 0.54 -0.27 -0.83 0.00
H14 -3.74 1.08 -0.51 1.14 0.24 1.85
H15 -0.56 1.00 1.52 -0.03 0.72 -0.09
H16 -0.22 2.08 0.19 0.98 3.80 -0.78
H17 2.38 -0.48 -1.05 -1.00 0.73 0.48
H18 0.48 1.79 -1.86 -0.17 0.67 -0.42
H19 1.52 0.86 -2.93 0.33 0.07 -0.78
H20 1.02 -0.77 2.11 -0.23 0.17 0.39
H21 1.91 -2.42 -0.28 -0.56 0.00 1.57
H22 2.08 -2.87 1.49 0.10 0.13 0.39
H23 -0.38 -2.68 1.84 -0.15 -0.04 -0.79
H24 -0.63 -2.19 0.03 0.33 -0.68 0.25

C=C[C@@H](Br)CC[SiH3]

Energy above the relaxed shape: 3.83 eV

atom x y z Fx Fy Fz
C1 0.73 0.98 -2.46 8.57 -0.81 5.79
C2 -0.02 1.21 -1.46 2.92 -0.24 2.67
C3 0.50 1.33 -0.07 -0.11 0.79 0.15
Br4 0.23 3.27 0.48 0.30 -0.48 -0.25
C5 -0.30 0.52 0.99 0.15 -2.80 -8.88
C6 0.03 -1.05 0.53 -0.16 1.82 -3.29
Si7 -0.98 -2.00 1.67 1.46 -5.16 -1.10
H8 0.65 0.97 -3.39 -2.04 -0.07 -7.95
H9 2.03 0.87 -2.31 -3.74 0.07 0.07
H10 -0.92 1.47 -1.75 -5.39 1.18 -0.42
H11 1.63 1.18 -0.17 -1.42 0.04 0.84
H12 0.06 0.61 1.87 1.51 1.13 5.75
H13 -1.36 0.66 0.71 0.24 0.29 1.03
H14 -0.29 -1.22 -0.65 0.40 0.53 3.10
H15 1.14 -1.26 0.44 -1.13 0.22 0.77
H16 -0.49 -1.98 3.00 0.32 0.45 1.28
H17 -2.38 -1.91 1.63 -1.36 0.65 -0.19
H18 -0.70 -3.68 1.25 -0.51 2.39 0.61